Geometry, calculated (gas phase, Å, at the energy minimum):

27
C11H13NOS
H -1.02 2.32 2.71
C 0.17 -0.66 -0.24
H -2.42 -0.54 -0.08
O -2.90 1.24 0.73
C 1.56 -2.83 -1.32
H -2.12 0.83 -1.15
H 1.89 -3.43 0.72
H 0.65 2.93 2.60
H 0.65 -1.52 1.66
C 0.29 -0.81 -1.63
C -2.05 0.49 -0.11
C 1.44 -2.70 0.06
C 2.29 -3.94 -1.87
N 2.87 -4.84 -2.32
H 1.08 -2.00 -3.24
H -0.59 0.39 1.43
C 0.75 -1.62 0.59
C 0.98 -1.89 -2.17
H -0.15 -0.09 -2.30
C -0.39 3.12 2.35
S -0.58 3.35 0.57
H -0.69 4.05 2.82
H 1.18 1.75 0.32
C 0.15 1.80 -0.02
H -2.62 2.16 0.66
H 0.17 1.92 -1.11
C -0.59 0.51 0.34

Structure: CSC[C@@H](CO)c1ccc(C#N)cc1